**Calculated reaction enthalpies from bond strengths (gas phase, 298.15 K, bond dissociation enthalpies in kJ/mol, machine-learned potential, ±2 kJ/mol)**

CNC(=O)CON=O + C → CCNC(=O)CON=O + [H][H]
Broken: C-H in CNC(=O)CON=O 393, C-H in C 438
Formed: C-C in CCNC(=O)CON=O 351, H-H in [H][H] 435
ΔH = 831 - 786 = 45 kJ/mol

CNC(=O)COOC + CCl → CCNC(=O)COOC + Cl
Broken: C-H in CNC(=O)COOC 392, C-Cl in CCl 350
Formed: C-C in CCNC(=O)COOC 349, H-Cl in Cl 431
ΔH = 742 - 780 = -38 kJ/mol